# Calculated acidities of COBCS(C)(=O)=O (isolated molecules, 298.15 K, ±0.02 eV)

ion formed,atom,deprotonation enthalpy (eV)
COB[CH-]S(C)(=O)=O,C,14.873